One bond to hydrogen stretched or pressed: calculated positions (Å) and forces (eV/Å, ±0.009); atoms in the order of the SMILES, hydrogens last

molecule                          bond    relaxed length (Å)  length (Å)  force on H, away from its neighbour (eV/Å)  energy above the relaxed shape (eV)
CP(C)/N=C/C=C/C(C)(C)C            C9–H22  1.090               0.958       6.380                                       0.367
C=C(C)[C@@H](O)/C=C\C(=O)C(=O)OC  C4–H19  1.094               1.423       -4.172                                      0.940
c1ccc(Cc2cncs2)cc1                C5–H16  1.091               1.004       3.689                                       0.148

# CP(C)/N=C/C=C/C(C)(C)C

atom x y z Fx Fy Fz
C1 1.387 4.379 1.110 -0.014 -0.013 0.019
P2 0.421 3.135 2.042 0.015 -0.001 0.008
C3 1.607 2.844 3.406 -0.030 0.030 -0.007
N4 0.844 1.747 1.074 -0.004 0.014 0.014
C5 -0.129 1.014 0.686 0.008 -0.023 -0.013
C6 0.085 -0.176 -0.126 0.026 0.012 -0.004
C7 -0.941 -0.936 -0.528 -0.022 -0.033 -0.015
C8 -0.876 -2.182 -1.366 -0.057 0.011 -0.109
C9 0.553 -2.547 -1.750 -3.370 1.013 -4.916
C10 -1.704 -1.949 -2.633 -0.033 0.027 0.017
C11 -1.501 -3.330 -0.566 0.037 0.012 -0.003
H12 1.419 5.305 1.684 0.005 0.007 0.001
H13 0.898 4.583 0.159 -0.007 0.009 -0.014
H14 2.400 4.025 0.926 0.014 -0.005 -0.004
H15 2.599 2.620 3.016 0.016 -0.010 -0.008
H16 1.652 3.735 4.033 0.001 -0.004 -0.004
H17 1.263 2.013 4.019 0.000 -0.011 0.006
H18 -1.171 1.244 0.943 -0.007 0.004 0.005
H19 1.110 -0.404 -0.384 0.004 0.003 0.006
H20 -1.944 -0.638 -0.227 -0.001 0.006 0.005
H21 1.021 -1.754 -2.333 -0.065 0.004 -0.087
H22 1.091 -2.710 -0.974 3.562 -1.065 5.185
H23 0.551 -3.454 -2.354 -0.060 0.033 -0.091
H24 -1.724 -2.854 -3.241 0.003 -0.004 0.002
H25 -1.280 -1.142 -3.230 -0.004 -0.010 0.006
H26 -2.733 -1.684 -2.385 0.001 -0.001 -0.006
H27 -1.517 -4.240 -1.167 -0.003 -0.003 0.002
H28 -0.930 -3.526 0.342 -0.009 -0.006 -0.002
H29 -2.526 -3.095 -0.280 -0.010 0.005 0.008

# C=C(C)[C@@H](O)/C=C\C(=O)C(=O)OC

atom x y z Fx Fy Fz
C1 3.111 -1.922 0.584 0.097 -0.031 0.045
C2 2.029 -1.687 1.327 0.002 -0.039 -0.404
C3 1.988 -1.893 2.809 -0.063 -0.004 0.022
C4 0.773 -1.159 0.689 -0.062 -0.568 -3.065
O5 -0.329 -1.887 1.208 0.366 0.162 -0.383
C6 0.624 0.323 0.963 -0.045 -0.155 -0.400
C7 -0.230 1.158 0.349 -0.047 -0.005 0.033
C8 -1.182 0.723 -0.678 -0.002 0.046 -0.013
O9 -1.515 -0.427 -0.886 -0.045 -0.033 0.032
C10 -1.784 1.858 -1.523 0.066 0.008 0.017
O11 -1.509 3.018 -1.343 -0.025 -0.022 -0.005
O12 -2.615 1.398 -2.444 -0.012 0.018 -0.016
C13 -3.199 2.417 -3.270 0.001 -0.001 0.012
H14 4.035 -2.264 1.032 -0.012 0.020 0.010
H15 3.098 -1.782 -0.488 -0.029 -0.009 0.017
H16 1.262 -2.665 3.058 0.001 0.005 0.007
H17 1.671 -0.985 3.326 0.000 0.011 0.014
H18 2.965 -2.185 3.187 0.005 -0.001 -0.015
H19 0.857 -1.345 -0.719 -0.197 0.612 4.123
H20 -1.071 -1.667 0.632 -0.029 0.055 -0.006
H21 1.291 0.751 1.705 0.035 -0.062 -0.022
H22 -0.222 2.214 0.576 -0.003 0.002 0.006
H23 -2.421 2.948 -3.811 -0.004 0.003 0.001
H24 -3.755 3.122 -2.656 0.002 -0.010 -0.009
H25 -3.857 1.893 -3.952 0.000 -0.001 0.001

# c1ccc(Cc2cncs2)cc1

atom x y z Fx Fy Fz
C1 0.062 1.246 -2.977 0.018 0.011 -0.006
C2 1.216 1.604 -2.291 0.005 0.000 -0.009
C3 1.536 0.978 -1.089 -0.021 -0.017 0.005
C4 0.707 -0.007 -0.561 -0.065 -0.052 -0.021
C5 1.053 -0.691 0.743 -2.860 -1.455 -1.371
C6 -0.054 -0.647 1.749 -0.070 -0.028 0.013
C7 -0.666 -1.689 2.381 0.002 -0.017 -0.004
N8 -1.665 -1.369 3.268 -0.008 0.017 0.005
C9 -1.818 -0.079 3.311 0.002 -0.012 0.011
S10 -0.771 0.823 2.284 0.010 -0.011 -0.003
C11 -0.452 -0.359 -1.255 -0.002 0.003 -0.019
C12 -0.771 0.261 -2.455 -0.009 -0.021 0.020
H13 -0.189 1.731 -3.910 0.006 0.000 0.005
H14 1.869 2.368 -2.690 -0.005 0.001 0.007
H15 2.435 1.259 -0.557 0.012 0.011 0.005
H16 1.883 -0.274 1.123 3.041 1.554 1.395
H17 1.284 -1.743 0.559 -0.054 -0.023 -0.023
H18 -0.410 -2.727 2.225 -0.007 0.023 -0.002
H19 -2.544 0.418 3.934 0.001 -0.001 -0.001
H20 -1.108 -1.117 -0.845 0.008 0.013 -0.001
H21 -1.670 -0.024 -2.983 -0.005 0.006 -0.005